Heats of reaction (computed, gas phase, 298.15 K, from a machine-learned potential, ±0.6 kcal/mol):

| reaction | reaction enthalpy (kcal/mol) | Gibbs energy of reaction (kcal/mol) |
| --- | --- | --- |
| CC(=O)NCCOC(C)=O + methane (C) → ethane (CC) + CC(=O)NCCOC=O | 10.4 | 10.1 |
| CC(=O)NCCOC(C)=O + water (O) → acetic acid (CC(=O)O) + CC(=O)OCCN | 6.3 | 4.6 |
| CC(=O)NCCON=O + chlorine (ClCl) → CC(=O)NCC(Cl)ON=O + hydrogen chloride (Cl) | -30.6 | -30.2 |
| CC(=O)NCCON=O + water (O) → acetic acid (CC(=O)O) + NCCON=O | 6.3 | 5.0 |
| CC(=O)NCCc1ccc(Cl)cc1 + nitric acid (O[N+](=O)[O-]) → CC(=O)NCCc1ccc(Cl)cc1[N+](=O)[O-] + water (O) | -27.5 | -25.8 |
| CC(=O)NCCc1ccc(Cl)cc1 + chlorine (ClCl) → O=C(CCl)NCCc1ccc(Cl)cc1 + hydrogen chloride (Cl) | -27.0 | -25.5 |
| CC(=O)OCCC(N)=O + water (O) → acetic acid (CC(=O)O) + NC(=O)CCO | 1.6 | -0.4 |
| CC(=O)OCCC(N)=O + chlorine (ClCl) → NC(=O)CCOC(=O)CCl + hydrogen chloride (Cl) | -23.2 | -22.8 |
| CC(=O)OCCC1CO1 + chlorine (ClCl) → CC(=O)OC(Cl)CC1CO1 + hydrogen chloride (Cl) | -30.5 | -29.7 |
| CC(=O)OCCC1CO1 + methane (C) → methyloxirane (CC1CO1) + ethyl acetate (CCOC(C)=O) | 2.2 | 0.0 |
| CC(=O)OCCCC(=O)O + chlorine (ClCl) → O=C(O)CCCOC(=O)CCl + hydrogen chloride (Cl) | -23.0 | -22.0 |
| CC(=O)OCCCC(=O)O + chlorine (ClCl) → CC(=O)OCCC(Cl)C(=O)O + hydrogen chloride (Cl) | -25.9 | -24.9 |
| CC(=O)OCCCCO + methane (C) → 1-propanol (CCCO) + ethyl acetate (CCOC(C)=O) | 2.9 | 0.6 |
| CC(=O)OCCCCO + chlorine (ClCl) → CC(=O)OCCC(Cl)CO + hydrogen chloride (Cl) | -32.5 | -31.2 |
| CC(=O)OCCCc1ccccc1 + chlorine (ClCl) → CC(=O)OCCCc1ccc(Cl)cc1 + hydrogen chloride (Cl) | -29.3 | -29.4 |
| CC(=O)OCCCc1ccccc1 + chlorine (ClCl) → CC(=O)OC(Cl)CCc1ccccc1 + hydrogen chloride (Cl) | -31.1 | -31.0 |